Enthalpies of isomers, computed (gas phase, 298.15 K, ±3 kJ/mol):

C10H12N2O:

| isomer | enthalpy above the lowest of these (kJ/mol) |
| --- | --- |
| C[C@@](N)(O)Cc1ccc(C#N)cc1 | 0 |
| Cc1ccc(C[C@@](N)(O)C#N)cc1 | 25 |
| Cc1ccc([C@@](O)(C#N)CN)cc1 | 39 |
| N#C[C@@](O)(CN)Cc1ccccc1 | 41 |
| N#C[C@@](O)(CCN)c1ccccc1 | 46 |
| CCC[C@@](O)(C#N)c1ccncc1 | 66 |
| COC[C@@](N)(C#N)c1ccccc1 | 98 |
| C=CCC[C@@](N)(C#N)c1ccco1 | 175 |

C11H18N4O4:

| isomer | enthalpy above the lowest of these (kJ/mol) |
| --- | --- |
| CC(C)(C)[C@@]1(OC(=O)Oc2nnno2)CC[C@@H]1CN | 0 |
| OCCc1c[nH]nc1[C@@H](OC/C=N/O)O[C@H]1CCN1 | 91 |